Conformers, calculated (gas phase, atoms numbered as in the SMILES, hydrogens last, from a machine-learned potential, ±0.004 eV)

C[C@@H]1C[C@@H]([N+](=O)[O-])[C@H](B(O)O)[C@H]1C(F)F

conformer,shape,ΔE (eV)
1,C3-C4-N5-O6 18°; C4-C8-B9-O10 -156°; C8-B9-O10-H24 -178°; C8-B9-O11-H25 5°; C8-C12-C13-F14 -178°; hydrogen bond O11-H···O7 1.89 Å,0.000
2,C3-C4-N5-O6 82°; C4-C8-B9-O10 -173°; C8-B9-O10-H24 -1°; C8-B9-O11-H25 178°; C8-C12-C13-F14 -176°,0.060
3,C3-C4-N5-O6 26°; C4-C8-B9-O10 16°; C8-B9-O10-H24 10°; C8-B9-O11-H25 -6°; C8-C12-C13-F14 58°; hydrogen bond O10-H···O7 1.97 Å,0.125
4,C3-C4-N5-O6 165°; C4-C8-B9-O10 128°; C8-B9-O10-H24 180°; C8-B9-O11-H25 180°; C8-C12-C13-F14 -62°,0.223

C[C@@H]1C[C@@H]([N+](=O)[O-])CC[C@@H]1OC(F)(F)F

conformer,shape,ΔE (eV)
1,C3-C4-N5-O6 132°; C9-C10-O11-C12 105°; C10-O11-C12-F13 -178°; C1 on C2 equatorial; N5 on C4 axial; O11 on C10 axial,0.000
2,C3-C4-N5-O6 146°; C9-C10-O11-C12 105°; C10-O11-C12-F13 -177°; C1 on C2 equatorial; N5 on C4 axial; O11 on C10 axial,0.001
3,C3-C4-N5-O6 62°; C9-C10-O11-C12 103°; C10-O11-C12-F13 -178°; C1 on C2 axial; N5 on C4 equatorial; O11 on C10 equatorial,0.090
4,C3-C4-N5-O6 -119°; C9-C10-O11-C12 66°; C10-O11-C12-F13 -79°; C1 on C2 axial; N5 on C4 equatorial; O11 on C10 equatorial,0.128

C[C@@H]1C[C@@H]([N+](=O)[O-])CC[C@H]1OC(F)(F)F

conformer,shape,ΔE (eV)
1,C3-C4-N5-O6 -37°; C9-C10-O11-C12 -104°; C10-O11-C12-F13 -63°; C1 on C2 equatorial; N5 on C4 axial; O11 on C10 equatorial,0.000
2,C3-C4-N5-O6 -116°; C9-C10-O11-C12 -130°; C10-O11-C12-F13 -59°; C1 on C2 axial; N5 on C4 equatorial; O11 on C10 axial,0.051
3,C3-C4-N5-O6 62°; C9-C10-O11-C12 -68°; C10-O11-C12-F13 80°; C1 on C2 axial; N5 on C4 equatorial; O11 on C10 axial,0.084
4,C3-C4-N5-O6 -45°; C9-C10-O11-C12 46°; C10-O11-C12-F13 46°; C1 on C2 equatorial; N5 on C4 axial; O11 on C10 equatorial,0.137
5,C3-C4-N5-O6 -149°; C9-C10-O11-C12 -98°; C10-O11-C12-F13 -64°,0.194

C[C@@H]1C[C@H]([N+](=O)[O-])CC[C@H]1OC(F)(F)F

conformer,shape,ΔE (eV)
1,C3-C4-N5-O6 115°; C9-C10-O11-C12 -103°; C10-O11-C12-F13 -63°; C1 on C2 equatorial; N5 on C4 equatorial; O11 on C10 equatorial,0.000
2,C3-C4-N5-O6 118°; C9-C10-O11-C12 -70°; C10-O11-C12-F13 -162°; C1 on C2 equatorial; N5 on C4 equatorial; O11 on C10 equatorial,0.044
3,C3-C4-N5-O6 -60°; C9-C10-O11-C12 45°; C10-O11-C12-F13 166°; C1 on C2 equatorial; N5 on C4 equatorial; O11 on C10 equatorial,0.132